Computed positions (Å) and forces (eV/Å, ±0.009), one bond to hydrogen stretched or pressed. Atoms in the order of the SMILES, hydrogens last

| molecule | bond | relaxed length (Å) | length (Å) | force on H, away from its neighbour (eV/Å) | energy above the relaxed shape (eV) |
| --- | --- | --- | --- | --- | --- |
| C/N=C(/CC(C)(C)C)C(C)=O | C1–H13 | 1.090 | 1.307 | -3.917 | 0.522 |

**C/N=C(/CC(C)(C)C)C(C)=O**

Positions:
C1 -1.908 0.951 2.656
N2 -1.775 0.452 1.298
C3 -0.730 0.675 0.604
C4 -0.667 0.117 -0.794
C5 0.264 -1.101 -0.975
C6 1.736 -0.705 -0.872
C7 0.004 -1.664 -2.371
C8 -0.054 -2.165 0.072
C9 0.448 1.491 1.102
C10 0.884 2.653 0.248
O11 1.001 1.215 2.145
H12 -1.203 1.730 2.941
H13 -1.751 -0.056 3.475
H14 -2.927 1.314 2.777
H15 -0.361 0.897 -1.497
H16 -1.684 -0.182 -1.046
H17 1.990 -0.324 0.117
H18 2.370 -1.573 -1.057
H19 1.989 0.054 -1.615
H20 0.201 -0.912 -3.137
H21 -1.033 -1.988 -2.473
H22 0.649 -2.522 -2.566
H23 -1.114 -2.423 0.058
H24 0.190 -1.818 1.076
H25 0.524 -3.069 -0.122
H26 0.022 3.225 -0.092
H27 1.563 3.282 0.817
H28 1.397 2.279 -0.637

Forces:
C1 0.390 -2.642 1.931
N2 -0.056 -0.092 0.267
C3 0.063 0.028 -0.022
C4 -0.033 -0.001 0.025
C5 -0.004 -0.014 0.008
C6 0.021 -0.011 -0.006
C7 -0.029 -0.030 0.014
C8 -0.003 0.012 0.007
C9 0.031 -0.039 0.035
C10 0.002 0.007 0.017
O11 -0.014 0.014 -0.024
H12 0.070 -0.142 0.114
H13 -0.478 3.027 -2.440
H14 0.022 -0.182 0.126
H15 0.003 0.015 -0.016
H16 0.006 0.006 0.001
H17 0.000 -0.001 0.001
H18 -0.018 0.015 0.003
H19 0.004 -0.002 0.004
H20 0.003 0.016 -0.024
H21 0.025 0.008 0.003
H22 0.002 0.007 0.009
H23 0.000 0.000 -0.008
H24 -0.004 0.003 0.004
H25 0.006 -0.006 -0.007
H26 -0.011 0.010 -0.001
H27 -0.008 -0.006 -0.004
H28 0.011 -0.002 -0.016